Bonds broken and formed (calculated, isolated molecules, 298.15 K, bond dissociation enthalpies in kcal/mol, ±0.5 kcal/mol)

N#Cc1ncn[nH]1 + hydrogen sulfide, S -> Sc1ncn[nH]1 + hydrogen cyanide, C#N
Broken: C-C in N#Cc1ncn[nH]1 133.5, S-H in hydrogen sulfide, S 90.9
Formed: C-S in Sc1ncn[nH]1 93.0, C-H in hydrogen cyanide, C#N 126.3
ΔH = 224.4 - 219.3 = 5.1 kcal/mol

Cc1cccnn1 + hydrogen peroxide, OO -> water, O + Cc1nnccc1O
Broken: H-C in Cc1cccnn1 110.5, O-O in hydrogen peroxide, OO 50.1
Formed: H-O in water, O 118.6, C-O in Cc1nnccc1O 111.0
ΔH = 160.6 - 229.6 = -69.0 kcal/mol